## Conformers, computed (gas phase, atoms numbered as in the SMILES, hydrogens last, ±0.4 kJ/mol)

### COc1ccc([C@@H]2C[C@@H]2CO)cc1

conformer,shape,relative energy (kJ/mol)
1,C1-O2-C3-C4 0°; C5-C6-C7-C8 -16°; C8-C9-C10-O11 -149°; C9-C10-O11-H25 66°,0.00
2,C1-O2-C3-C4 -1°; C5-C6-C7-C8 141°; C8-C9-C10-O11 -21°; C9-C10-O11-H25 -68°,5.03
3,C1-O2-C3-C4 180°; C5-C6-C7-C8 146°; C8-C9-C10-O11 84°; C9-C10-O11-H25 -53°,5.66
4,C1-O2-C3-C4 -2°; C5-C6-C7-C8 -43°; C8-C9-C10-O11 -160°; C9-C10-O11-H25 -177°,5.99
5,C1-O2-C3-C4 -180°; C5-C6-C7-C8 -45°; C8-C9-C10-O11 -160°; C9-C10-O11-H25 -177°,6.23

### C/C(=C\c1ccc(C#N)cc1)c1ccc(F)cc1

conformer,shape,relative energy (kJ/mol)
1,C2-C3-C4-C5 142°; C1-C2-C12-C13 34°,0.00
2,C2-C3-C4-C5 42°; C1-C2-C12-C13 41°,0.33